Isomers (computed, isolated molecules, 298.15 K, from a machine-learned potential, ±1 kJ/mol):

C6H10O3:

isomer                    relative enthalpy (kJ/mol)
CC[C@@H]1COC(=O)[C@H]1O   0.0
CC[C@@H]1COC(=O)[C@@H]1O  3.1

C11H16O3:

isomer                                relative enthalpy (kJ/mol)
CC(=O)O[C@@H]1CCC(=O)[C@@H](C2CC2)C1  0.0
CC(=O)O[C@@H]1CCC(=O)[C@H](C2CC2)C1   1.5

C9H18FNO2:

isomer                               relative enthalpy (kJ/mol)
C[C@@]1(N)CC[C@H](CO)C[C@H](F)CO1    0.0
C[C@@]1(N)CC[C@@H](CO)C[C@@H](F)CO1  1.3
C[C@@]1(N)CC[C@H](CO)C[C@@H](F)CO1   1.8
C[C@@]1(N)CC[C@@H](CO)C[C@H](F)CO1   9.0

C8H14OS2:

isomer                          relative enthalpy (kJ/mol)
CCO[C@@H]1C[C@H]2S[C@@]2(SC)C1  0.0
CCO[C@@H]1C[C@@H]2S[C@]2(SC)C1  10.6

C13H13NO:

isomer                      relative enthalpy (kJ/mol)
C=C(/C=C/CCO)c1ccc(C#N)cc1  0.0
C=C(/C=C\CCO)c1ccc(C#N)cc1  11.4

C4H8B2O6:

isomer                         relative enthalpy (kJ/mol)
O=C(/C=C\[C@@H](O)B(O)O)B(O)O  0.0
O=C(/C=C/[C@@H](O)B(O)O)B(O)O  12.6

C14H16O3:

isomer                          relative enthalpy (kJ/mol)
C=C(CO/C=C\CC(=O)O)c1ccc(C)cc1  0.0
C=C(CO/C=C/CC(=O)O)c1ccc(C)cc1  9.5

C4H8N2O2:

isomer                        relative enthalpy (kJ/mol)
N=C(CN)CC(=O)O                0.0
O=C(O)[C@@H]1CNCN1            22.3
[N-]=[N+]=CC[C@@H](O)CO       217.9
CC[C@@H]1N[C@H]1[N+](=O)[O-]  373.6